Vibrations of CC(C)c1cccc(NCCl)c1, C10H14ClN (calculated, isolated molecules, harmonic):

Vibrational wavenumbers, cm⁻¹: 28, 51, 63, 120, 159, 205, 233, 256, 290, 312, 329, 343, 458, 469, 481, 522, 565, 596, 628, 644, 711, 716, 796, 873, 878, 893, 933, 933, 974, 983, 1007, 1019, 1101, 1105, 1140, 1151, 1181, 1188, 1231, 1249, 1285, 1307, 1328, 1351, 1359, 1389, 1403, 1421, 1479, 1492, 1497, 1503, 1509, 1514, 1517, 1559, 1646, 1660, 3031, 3033, 3037, 3104, 3109, 3116, 3118, 3120, 3172, 3180, 3191, 3198, 3200, 3612
Zero-point energy: 139.0 kcal/mol
Entropy at 298.15 K (vibrations below 60 cm^-1 counted as 60): 460.6 J/(mol K)
Rotational constants (GHz): 1.005, 0.566, 0.417